Calculated bonds broken and formed (gas phase, 298.15 K, bond dissociation enthalpies in kcal/mol, machine-learned potential, ±0.6 kcal/mol):

C#Cc1ccc2cc(C#N)oc2c1 + bromine (BrBr) → N#Cc1cc2ccc(Br)cc2o1 + bromoacetylene (C#CBr): ΔH 8.9 kcal/mol
  broken: C-C in C#Cc1ccc2cc(C#N)oc2c1 139.8, Br-Br in bromine (BrBr) 46.0
  formed: C-Br in N#Cc1cc2ccc(Br)cc2o1 81.6, C-Br in bromoacetylene (C#CBr) 95.3